Enthalpies of homolysis, computed (gas phase, 298.15 K, machine-learned potential, ±2 kJ/mol)

**CC(=O)Nc1ncc(C(=O)OC=O)nc1N**

bond: radicals formed, enthalpy of homolysis (kJ/mol)
C-H: CC(=O)Nc1n[c]c(C(=O)OC=O)nc1N + hydrogen atom ([H]), 465.7
C-N: CC([NH])=O + Nc1[c]ncc(C(=O)OC=O)n1, 458.4
C-N: CC(=O)Nc1[c]nc(C(=O)OC=O)cn1 + amino radical ([NH2]), 451.2
C-C: CC(=O)Nc1nc[c]nc1N + O=[C]OC=O, 420.5
N-H: CC(=O)[N]c1ncc(C(=O)OC=O)nc1N + hydrogen atom ([H]), 410.1
C-H: [CH2]C(=O)Nc1ncc(C(=O)OC=O)nc1N + hydrogen atom ([H]), 409.9
C-H: CC(=O)Nc1ncc(C(=O)O[C]=O)nc1N + hydrogen atom ([H]), 408.5
N-H: CC(=O)Nc1ncc(C(=O)OC=O)nc1[NH] + hydrogen atom ([H]), 394.6
C-O: CC(=O)Nc1ncc([C]=O)nc1N + [O]C=O, 394.3
C-O: CC(=O)Nc1ncc(C([O])=O)nc1N + formyl radical ([CH]=O), 382.5
C-C: methyl radical ([CH3]) + Nc1nc(C(=O)OC=O)cnc1N[C]=O, 380.0
C-N: acetyl radical (C[C]=O) + [NH]c1ncc(C(=O)OC=O)nc1N, 325.7

**Cc1ccc2c(CO)c[nH]c2c1**

C-H: Cc1ccc2c(CO)[c][nH]c2c1 + hydrogen atom ([H]), 498.7
C-H: Cc1[c]c2[nH]cc(CO)c2cc1 + hydrogen atom ([H]), 474.6
C-H: Cc1c[c]c2c(CO)c[nH]c2c1 + hydrogen atom ([H]), 474.1
C-H: Cc1[c]cc2c(CO)c[nH]c2c1 + hydrogen atom ([H]), 472.2
C-C: Cc1ccc2[c]c[nH]c2c1 + [CH2]O, 447.8
O-H: Cc1ccc2c(C[O])c[nH]c2c1 + hydrogen atom ([H]), 442.1
C-C: methyl radical ([CH3]) + OCc1c[nH]c2c[c]ccc12, 431.6
N-H: Cc1ccc2c(c1)[N]C=C2CO + hydrogen atom ([H]), 381.0
C-H: [CH2]c1ccc2c(CO)c[nH]c2c1 + hydrogen atom ([H]), 371.3
C-H: Cc1ccc2c([CH]O)c[nH]c2c1 + hydrogen atom ([H]), 356.3
C-O: [CH2]c1c[nH]c2cc(C)ccc12 + hydroxyl radical ([OH]), 340.8

**CCCN=CCF**

C-H: [CH2]CCN=CCF + hydrogen atom ([H]), 425.5
C-H: C[CH]CN=CCF + hydrogen atom ([H]), 417.3
C-F: [CH2]C=NCCC + fluorine atom ([F]), 415.7
C-H: CCCN=[C]CF + hydrogen atom ([H]), 408.7
C-C: methyl radical ([CH3]) + [CH2]CN=CCF, 378.7
C-C: [CH]=NCCC + [CH2]F, 376.0
C-H: CCCN=C[CH]F + hydrogen atom ([H]), 365.4
C-H: CC[CH]N=CCF + hydrogen atom ([H]), 359.4
C-C: ethyl radical ([CH2]C) + [CH2]N=CCF, 324.9
C-N: [CH2]CC + [N]=CCF, 321.9